# Reaction enthalpies from bond strengths, calculated (gas phase, 298.15 K, bond dissociation enthalpies in kJ/mol, ±2 kJ/mol)

CN(C)C(N)C(=O)OCCc1ccccc1 + [H][H] (hydrogen) -> NCC(=O)OCCc1ccccc1 + CNC (dimethylamine); broken C-N in CN(C)C(N)C(=O)OCCc1ccccc1 258, H-H in [H][H] (hydrogen) 435; formed C-H in NCC(=O)OCCc1ccccc1 338, N-H in CNC (dimethylamine) 393; ΔH 693 - 731 = -38 kJ/mol

CN(C)C(N)C(=O)OCCl + [H][H] (hydrogen) -> CN(C)CN + O=COCCl; broken C-C in CN(C)C(N)C(=O)OCCl 360, H-H in [H][H] (hydrogen) 435; formed C-H in CN(C)CN 386, C-H in O=COCCl 410; ΔH 795 - 796 = -1 kJ/mol